## Computed conformers (isolated molecules, atoms numbered as in the SMILES, hydrogens last, machine-learned potential, ±0.4 kJ/mol)

### C#Cc1cc(NCc2ccon2)c(C(=O)c2nnns2)nn1

| conformer | shape | energy above the lowest (kJ/mol) |
| --- | --- | --- |
| 1 | C4-C5-N6-C7 -2°; C5-N6-C7-C8 -70°; N6-C7-C8-C9 -55°; C5-C13-C14-O15 1°; C13-C14-C16-N17 179°; hydrogen bond N6-H···O15 1.89 Å | 0.00 |
| 2 | C4-C5-N6-C7 0°; C5-N6-C7-C8 175°; N6-C7-C8-C9 -53°; C5-C13-C14-O15 -1°; C13-C14-C16-N17 -178°; hydrogen bond N6-H···O15 1.90 Å | 7.24 |

### C#Cc1cc(NN)cc(Nc2cccc(Cl)c2)c1C#N

| conformer | shape | energy above the lowest (kJ/mol) |
| --- | --- | --- |
| 1 | C4-C5-N6-N7 -21°; C5-N6-N7-H24 -37°; C8-C9-N10-C11 -15°; C9-N10-C11-C12 149° | 0.00 |
| 2 | C4-C5-N6-N7 -162°; C5-N6-N7-H24 -81°; C8-C9-N10-C11 -10°; C9-N10-C11-C12 -43° | 0.29 |
| 3 | C4-C5-N6-N7 -21°; C5-N6-N7-H24 -37°; C8-C9-N10-C11 -14°; C9-N10-C11-C12 -37° | 1.41 |
| 4 | C4-C5-N6-N7 -19°; C5-N6-N7-H24 144°; C8-C9-N10-C11 -17°; C9-N10-C11-C12 151° | 2.56 |

### C#Cc1cc(NN)ns1

| conformer | shape | energy above the lowest (kJ/mol) |
| --- | --- | --- |
| 1 | C4-C5-N6-N7 167°; C5-N6-N7-H13 -28° | 0.00 |
| 2 | C4-C5-N6-N7 -30°; C5-N6-N7-H13 148° | 5.91 |
| 3 | C4-C5-N6-N7 -31°; C5-N6-N7-H13 -34° | 7.35 |

14
C#Cc1cc(NN)ns1 conformer 1, 0.00 kJ/mol
C -2.7558 2.9397 -0.4691
C -2.0301 1.9930 -0.2867
C -1.2094 0.8631 -0.0504
C 0.0968 0.6661 -0.4084
C 0.5330 -0.6189 0.0297
N 1.7984 -1.1093 -0.2296
N 2.2276 -2.2561 0.4740
N -0.3514 -1.3517 0.6745
S -1.7772 -0.5309 0.7767
H -3.3881 3.7765 -0.6345
H 0.6975 1.3784 -0.9508
H 2.5156 -0.4041 -0.2485
H 1.7434 -2.2845 1.3665
H 1.8998 -3.0613 -0.0434

14
C#Cc1cc(NN)ns1 conformer 2, 5.91 kJ/mol
C -1.6312 -3.4526 1.0066
C -1.3679 -2.3529 0.5847
C -1.0920 -1.0583 0.0808
C 0.1080 -0.3962 0.0405
C -0.0707 0.8813 -0.5569
N 0.9584 1.7709 -0.8215
N 2.0542 1.6966 0.0661
N -1.2945 1.1952 -0.9322
S -2.3057 -0.0612 -0.6096
H -1.8541 -4.4208 1.3803
H 1.0450 -0.7814 0.4026
H 0.6084 2.6976 -1.0186
H 2.8911 1.9239 -0.4495
H 1.9509 2.3579 0.8266

14
C#Cc1cc(NN)ns1 conformer 3, 7.35 kJ/mol
C -0.3251 3.2590 -2.0008
C -0.3234 2.1198 -1.6021
C -0.3280 0.7731 -1.1647
C -0.0862 0.2849 0.0955
C -0.2010 -1.1333 0.0957
N -0.0787 -1.9252 1.2238
N 0.7799 -1.5093 2.2625
N -0.4926 -1.6978 -1.0613
S -0.6707 -0.5390 -2.2104
H -0.3268 4.2633 -2.3453
H 0.1389 0.9013 0.9497
H 0.0547 -2.8980 1.0006
H 1.5856 -1.0195 1.8891
H 0.2734 -0.8793 2.8675

### C#Cc1cc(NO)ccc1C=O

| conformer | shape | energy above the lowest (kJ/mol) |
| --- | --- | --- |
| 1 | C4-C5-N6-O7 24°; C5-N6-O7-H16 -122°; C9-C10-C11-O12 -1° | 0.00 |
| 2 | C4-C5-N6-O7 -159°; C5-N6-O7-H16 -122°; C9-C10-C11-O12 0° | 0.81 |
| 3 | C4-C5-N6-O7 -160°; C5-N6-O7-H16 -123°; C9-C10-C11-O12 179° | 10.76 |
| 4 | C4-C5-N6-O7 -23°; C5-N6-O7-H16 -56°; C9-C10-C11-O12 0° | 10.93 |
| 5 | C4-C5-N6-O7 -25°; C5-N6-O7-H16 121°; C9-C10-C11-O12 180° | 11.59 |

19
C#Cc1cc(NO)ccc1C=O conformer 1, 0.00 kJ/mol
C 2.6526 2.0776 -1.1366
C 1.7896 1.3849 -0.6547
C 0.7485 0.5598 -0.1176
C -0.2450 0.0938 -0.9846
C -1.2651 -0.7101 -0.4955
N -2.3306 -1.1361 -1.3051
O -1.9996 -1.1354 -2.6822
C -1.2992 -1.0589 0.8613
C -0.3190 -0.5955 1.7122
C 0.7146 0.2180 1.2412
C 1.7471 0.6927 2.1828
O 1.7474 0.4217 3.3647
H 3.4154 2.6858 -1.5555
H -0.2105 0.3494 -2.0308
H -2.6009 -2.0844 -1.0797
H -2.6575 -0.5495 -3.0638
H -2.1003 -1.6835 1.2342
H -0.3254 -0.8519 2.7620
H 2.5380 1.3216 1.7475

19
C#Cc1cc(NO)ccc1C=O conformer 2, 0.81 kJ/mol
C -0.1381 -3.6878 -0.4117
C -0.1230 -2.4829 -0.3438
C -0.0832 -1.0549 -0.2322
C 0.5242 -0.4883 0.8859
C 0.5839 0.8967 1.0287
N 1.2819 1.4111 2.1340
O 0.8878 2.7342 2.4537
C 0.0299 1.7268 0.0531
C -0.5755 1.1591 -1.0543
C -0.6418 -0.2231 -1.2178
C -1.3005 -0.7843 -2.4138
O -1.7951 -0.1029 -3.2862
H -0.1549 -4.7475 -0.4778
H 0.9564 -1.1338 1.6389
H 1.1106 0.8579 2.9632
H 1.7105 3.2261 2.3966
H 0.0661 2.7965 0.1800
H -1.0179 1.7802 -1.8205
H -1.3212 -1.8830 -2.4758

19
C#Cc1cc(NO)ccc1C=O conformer 3, 10.76 kJ/mol
C -3.3828 1.3489 -0.7674
C -2.3183 0.9236 -0.3915
C -1.0239 0.4144 -0.0611
C -0.1547 0.1199 -1.1065
C 1.1271 -0.3769 -0.8610
N 1.9719 -0.5659 -1.9666
O 3.0316 -1.4646 -1.6897
C 1.5533 -0.5926 0.4455
C 0.6834 -0.3013 1.4863
C -0.5964 0.2000 1.2657
C -1.4263 0.4756 2.4530
O -2.5503 0.9202 2.4505
H -4.3331 1.7277 -1.0505
H -0.4825 0.2925 -2.1232
H 1.4655 -0.9564 -2.7504
H 3.8141 -0.9419 -1.8806
H 2.5373 -0.9898 0.6337
H 1.0031 -0.4679 2.5074
H -0.9191 0.2345 3.4065

19
C#Cc1cc(NO)ccc1C=O conformer 4, 10.93 kJ/mol
C -1.9863 -1.3088 2.6290
C -1.3825 -0.8016 1.7154
C -0.6440 -0.2303 0.6286
C 0.3820 -0.9866 0.0517
C 1.1190 -0.4621 -1.0038
N 2.1081 -1.2095 -1.6432
O 2.6556 -2.2538 -0.8804
C 0.8305 0.8211 -1.4936
C -0.1835 1.5590 -0.9235
C -0.9327 1.0517 0.1423
C -2.0083 1.8758 0.7271
O -2.2852 2.9883 0.3320
H -2.5235 -1.7506 3.4315
H 0.5844 -1.9816 0.4157
H 2.8558 -0.6441 -2.0212
H 2.9890 -1.8557 -0.0644
H 1.4038 1.2212 -2.3195
H -0.4204 2.5502 -1.2839
H -2.5619 1.4174 1.5603

### C#Cc1cc(NO/C=N/O)ccc1S

| conformer | shape | energy above the lowest (kJ/mol) |
| --- | --- | --- |
| 1 | C4-C5-N6-O7 -38°; C5-N6-O7-C8 -81°; N6-O7-C8-N9 -3°; C8-N9-O10-H19 -175°; C12-C13-S14-H22 180° | 0.00 |
| 2 | C4-C5-N6-O7 31°; C5-N6-O7-C8 159°; N6-O7-C8-N9 -7°; C8-N9-O10-H19 -175°; C12-C13-S14-H22 180° | 3.24 |
| 3 | C4-C5-N6-O7 27°; C5-N6-O7-C8 145°; N6-O7-C8-N9 -5°; C8-N9-O10-H19 -176°; C12-C13-S14-H22 179° | 3.31 |
| 4 | C4-C5-N6-O7 147°; C5-N6-O7-C8 -163°; N6-O7-C8-N9 9°; C8-N9-O10-H19 175°; C12-C13-S14-H22 179° | 3.41 |
| 5 | C4-C5-N6-O7 145°; C5-N6-O7-C8 -150°; N6-O7-C8-N9 7°; C8-N9-O10-H19 175°; C12-C13-S14-H22 -179° | 3.42 |

### C#Cc1cc(NO/C=N\O)ccc1S

| conformer | shape | energy above the lowest (kJ/mol) |
| --- | --- | --- |
| 1 | C4-C5-N6-O7 23°; C5-N6-O7-C8 -116°; N6-O7-C8-N9 176°; C8-N9-O10-H19 180°; C12-C13-S14-H22 -180° | 0.00 |
| 2 | C4-C5-N6-O7 -156°; C5-N6-O7-C8 -116°; N6-O7-C8-N9 175°; C8-N9-O10-H19 -180°; C12-C13-S14-H22 179° | 0.13 |
| 3 | C4-C5-N6-O7 -158°; C5-N6-O7-C8 -116°; N6-O7-C8-N9 175°; C8-N9-O10-H19 180°; C12-C13-S14-H22 -1° | 3.66 |
| 4 | C4-C5-N6-O7 -34°; C5-N6-O7-C8 113°; N6-O7-C8-N9 -172°; C8-N9-O10-H19 1°; C12-C13-S14-H22 -179° | 10.84 |